**Conformers (calculated, gas phase, atoms numbered as in the SMILES, hydrogens last, ±0.1 kcal/mol)**

C[Si](C)(CC=O)[C@@H](c1cnco1)c1nccs1

| conformer | shape | energy above the lowest (kcal/mol) |
| --- | --- | --- |
| 1 | C1-Si2-C4-C5 -165°; Si2-C4-C5-O6 -84°; C1-Si2-C7-C8 -76°; Si2-C7-C8-C9 -122°; Si2-C7-C13-N14 64° | 0.00 |
| 2 | C1-Si2-C4-C5 -65°; Si2-C4-C5-O6 84°; C1-Si2-C7-C8 -177°; Si2-C7-C8-C9 97°; Si2-C7-C13-N14 -70° | 0.63 |
| 3 | C1-Si2-C4-C5 68°; Si2-C4-C5-O6 -90°; C1-Si2-C7-C8 -179°; Si2-C7-C8-C9 90°; Si2-C7-C13-N14 -71° | 1.07 |
| 4 | C1-Si2-C4-C5 73°; Si2-C4-C5-O6 -89°; C1-Si2-C7-C8 62°; Si2-C7-C8-C9 -109°; Si2-C7-C13-N14 -29° | 1.54 |
| 5 | C1-Si2-C4-C5 -62°; Si2-C4-C5-O6 0°; C1-Si2-C7-C8 -175°; Si2-C7-C8-C9 94°; Si2-C7-C13-N14 -68° | 1.56 |

CCOc1cnc(OC)c2cccc(C(=O)NC3CCCCC3)c12

| conformer | shape | energy above the lowest (kcal/mol) |
| --- | --- | --- |
| 1 | C1-C2-O3-C4 -174°; C2-O3-C4-C5 -10°; N6-C7-O8-C9 0°; C13-C14-C15-O16 102°; C14-C15-N17-C18 172°; N17 on C18 equatorial | 0.00 |
| 2 | C1-C2-O3-C4 -62°; C2-O3-C4-C5 -54°; N6-C7-O8-C9 0°; C13-C14-C15-O16 81°; C14-C15-N17-C18 -171°; N17 on C18 equatorial | 0.25 |
| 3 | C1-C2-O3-C4 85°; C2-O3-C4-C5 -12°; N6-C7-O8-C9 0°; C13-C14-C15-O16 97°; C14-C15-N17-C18 179°; N17 on C18 axial | 1.09 |
| 4 | C1-C2-O3-C4 -170°; C2-O3-C4-C5 -16°; N6-C7-O8-C9 0°; C13-C14-C15-O16 85°; C14-C15-N17-C18 -16°; N17 on C18 axial | 1.44 |
| 5 | C1-C2-O3-C4 -175°; C2-O3-C4-C5 -8°; N6-C7-O8-C9 0°; C13-C14-C15-O16 101°; C14-C15-N17-C18 170° | 6.15 |

CC(=O)[C@@H]1CCOC[C@@H]1C(C)(C)C

| conformer | shape | energy above the lowest (kcal/mol) |
| --- | --- | --- |
| 1 | C1-C2-C4-C5 -102°; C8-C9-C10-C11 -180°; C2 on C4 axial; C10 on C9 equatorial | 0.00 |
| 2 | C1-C2-C4-C5 -157°; C8-C9-C10-C11 -80°; C2 on C4 equatorial; C10 on C9 axial | 1.12 |
| 3 | C1-C2-C4-C5 54°; C8-C9-C10-C11 -58°; C2 on C4 axial; C10 on C9 equatorial | 2.40 |
| 4 | C1-C2-C4-C5 15°; C8-C9-C10-C11 167°; C2 on C4 equatorial; C10 on C9 axial | 3.32 |
| 5 | C1-C2-C4-C5 -154°; C8-C9-C10-C11 48° | 4.57 |

CC(=O)N(C=O)C(=O)O

| conformer | shape | energy above the lowest (kcal/mol) |
| --- | --- | --- |
| 1 | C1-C2-N4-C5 0°; C2-N4-C5-O6 0°; C2-N4-C7-O8 180°; N4-C7-O9-H14 0°; hydrogen bond O9-H···O3 1.58 Å | 0.00 |
| 2 | C1-C2-N4-C5 -158°; C2-N4-C5-O6 179°; C2-N4-C7-O8 4°; N4-C7-O9-H14 -3°; hydrogen bond O9-H···O6 1.63 Å | 0.36 |
| 3 | C1-C2-N4-C5 39°; C2-N4-C5-O6 1°; C2-N4-C7-O8 -158°; N4-C7-O9-H14 -179° | 5.59 |
| 4 | C1-C2-N4-C5 43°; C2-N4-C5-O6 3°; C2-N4-C7-O8 19°; N4-C7-O9-H14 -177° | 7.15 |
| 5 | C1-C2-N4-C5 169°; C2-N4-C5-O6 172°; C2-N4-C7-O8 130°; N4-C7-O9-H14 179° | 7.76 |

N#C[C@@H](C[C@H](O)OC(F)(F)F)Oc1nnncc1[N+](=O)[O-]

| conformer | shape | energy above the lowest (kcal/mol) |
| --- | --- | --- |
| 1 | C2-C3-C4-C5 175°; C3-C4-C5-O6 175°; C4-C5-O6-H26 168°; C4-C5-O7-C8 -148°; C5-O7-C8-F9 -49° | 0.00 |
| 2 | C2-C3-C4-C5 -59°; C3-C4-C5-O6 -55°; C4-C5-O6-H26 172°; C4-C5-O7-C8 -153°; C5-O7-C8-F9 68° | 1.62 |
| 3 | C2-C3-C4-C5 71°; C3-C4-C5-O6 -160°; C4-C5-O6-H26 175°; C4-C5-O7-C8 -154°; C5-O7-C8-F9 -51° | 2.42 |
| 4 | C2-C3-C4-C5 -56°; C3-C4-C5-O6 -56°; C4-C5-O6-H26 172°; C4-C5-O7-C8 -153°; C5-O7-C8-F9 66° | 2.72 |
| 5 | C2-C3-C4-C5 59°; C3-C4-C5-O6 -159°; C4-C5-O6-H26 176°; C4-C5-O7-C8 -148°; C5-O7-C8-F9 -170° | 3.08 |

O=C(c1ccncc1)c1nnc(COc2cnccn2)o1

| conformer | shape | energy above the lowest (kcal/mol) |
| --- | --- | --- |
| 1 | O1-C2-C3-C4 -12°; O1-C2-C9-N10 169°; N11-C12-C13-O14 154°; C12-C13-O14-C15 -66°; C13-O14-C15-C16 -179° | 0.00 |
| 2 | O1-C2-C3-C4 -9°; O1-C2-C9-N10 170°; N11-C12-C13-O14 27°; C12-C13-O14-C15 68°; C13-O14-C15-C16 -179° | 0.06 |
| 3 | O1-C2-C3-C4 -178°; O1-C2-C9-N10 -180°; N11-C12-C13-O14 -23°; C12-C13-O14-C15 -70°; C13-O14-C15-C16 179° | 0.06 |
| 4 | O1-C2-C3-C4 169°; O1-C2-C9-N10 166°; N11-C12-C13-O14 110°; C12-C13-O14-C15 178°; C13-O14-C15-C16 179° | 0.16 |